## Electron affinities of radicals, calculated (gas phase, 298.15 K, ±0.02 eV)

{"radical": "CC(=O)[C]1CCCC(N(C)C)C1", "anion": "CC(=O)[C-]1CCCC(N(C)C)C1", "electron_affinity_ev": 1.565}
{"radical": "[CH2]C(=O)C1CCCC(N(C)C)C1", "anion": "[CH2-]C(=O)C1CCCC(N(C)C)C1", "electron_affinity_ev": 1.906}
{"radical": "C[CH]C(=O)c1cccc(CO)c1", "anion": "C[CH-]C(=O)c1cccc(CO)c1", "electron_affinity_ev": 2.012}
{"radical": "C#CC=CC(C=O)c1ccc([NH])cc1", "anion": "C#CC=CC(C=O)c1ccc([NH-])cc1", "electron_affinity_ev": 2.045}
{"radical": "C#CC=C[C](C=O)c1ccc(N)cc1", "anion": "C#CC=C[C-](C=O)c1ccc(N)cc1", "electron_affinity_ev": 2.188}
{"radical": "CCC(=O)c1cccc(C[O])c1", "anion": "CCC(=O)c1cccc(C[O-])c1", "electron_affinity_ev": 2.440}
{"radical": "[C]#CC=CC(C=O)c1ccc(N)cc1", "anion": "[C-]#CC=CC(C=O)c1ccc(N)cc1", "electron_affinity_ev": 3.323}